**Geometry and vibrations (computed, gas phase, Å, at the energy minimum)**

N#CN[C@@H]1CC[C@H](C(F)F)CC[C@H]1NO, C9H15F2N3O:

30
C9H15F2N3O
H 1.405 -2.917 0.793
H -0.876 -3.788 1.336
C -1.009 -1.033 -0.410
H 1.212 -0.983 2.184
C 0.335 -1.288 0.260
F 0.611 4.111 -0.477
H -0.592 2.236 -1.450
C 0.467 1.909 0.374
H 2.195 0.650 0.573
O -0.334 -3.060 1.646
H 0.523 0.897 -1.545
F 2.297 2.773 -0.849
H -0.318 2.291 1.035
C -2.061 -1.746 -2.448
C 1.297 0.887 1.151
N 0.455 -2.730 0.490
H 1.639 1.354 2.078
N -0.930 -1.701 -1.726
N -3.033 -1.723 -3.083
C 0.583 -0.418 1.494
H 1.117 -1.079 -0.477
C -1.370 0.438 -0.585
H 1.853 3.499 0.944
H -0.351 -0.227 2.026
H -2.117 0.496 -1.378
H -0.475 -2.602 -1.649
C -0.208 1.381 -0.895
H -1.782 -1.509 0.202
C 1.343 3.102 0.066
H -1.877 0.779 0.320

Frequencies (harmonic, cm-1): 42, 54, 74, 99, 116, 132, 170, 187, 223, 231, 256, 283, 324, 333, 355, 407, 444, 456, 480, 500, 537, 562, 572, 651, 720, 734, 800, 832, 884, 892, 915, 928, 952, 1007, 1026, 1047, 1058, 1070, 1105, 1111, 1140, 1155, 1161, 1168, 1190, 1215, 1239, 1269, 1296, 1317, 1324, 1342, 1348, 1364, 1372, 1389, 1397, 1402, 1405, 1418, 1428, 1431, 1465, 1492, 1493, 1499, 1509, 1511, 2283, 3020, 3021, 3025, 3033, 3044, 3048, 3056, 3069, 3086, 3087, 3091, 3105, 3479, 3531, 3838
Zero-point energy: 6.827 eV
Entropy at 298.15 K (vibrations below 60 cm^-1 counted as 60): 507.6 J/(mol K)
Rotational constants (GHz): 0.812, 0.362, 0.277

N#CN[C@@H]1c2ccccc2CC[C@H]1C(F)(F)F, C12H11F3N2:

28
C12H11F3N2
C 0.039 -0.182 0.904
C -2.195 -1.587 -0.263
C 0.245 1.893 -0.521
H -0.146 -1.864 2.219
C 0.086 1.209 0.810
H -0.830 -2.854 -0.892
H -0.306 -0.502 4.269
H 1.960 0.777 -1.188
C 0.161 -0.317 -1.640
C 0.942 0.989 -1.522
H 0.028 3.049 1.903
C 0.141 -1.087 -0.311
H 1.063 -1.666 -0.227
H -0.739 2.173 -0.909
F 2.024 -1.463 -2.539
H -0.230 1.975 4.108
H 1.007 1.469 -2.497
F 0.658 -0.550 -3.932
N -0.946 -2.085 -0.249
H -0.869 -0.089 -1.927
N -3.263 -1.131 -0.233
C -0.196 -0.021 3.308
C -0.155 1.368 3.217
C -0.099 -0.785 2.158
C -0.012 1.970 1.978
F 0.090 -2.342 -2.884
C 0.735 -1.167 -2.751
H 0.807 2.818 -0.390

Frequencies (harmonic, cm-1): 28, 50, 57, 76, 136, 151, 192, 214, 262, 288, 299, 323, 361, 439, 459, 463, 469, 484, 525, 557, 567, 583, 603, 618, 700, 714, 729, 760, 805, 850, 872, 886, 912, 945, 973, 995, 1004, 1032, 1062, 1092, 1112, 1132, 1149, 1156, 1177, 1193, 1211, 1224, 1236, 1248, 1295, 1297, 1319, 1329, 1341, 1360, 1388, 1390, 1429, 1473, 1490, 1494, 1505, 1533, 1633, 1656, 2285, 3027, 3042, 3051, 3061, 3089, 3110, 3174, 3186, 3197, 3210, 3587
Zero-point energy: 5.848 eV
Entropy at 298.15 K (vibrations below 60 cm^-1 counted as 60): 498.2 J/(mol K)
Rotational constants (GHz): 0.814, 0.348, 0.296

N#CNC[C@@]1(CN)CCC[C@](S)(NO)C1, C9H18N4OS:

33
C9H18N4OS
N 1.772 -2.473 0.665
C -0.056 -2.318 -0.852
H -3.052 2.193 1.479
S 2.169 -0.851 -1.498
H 0.382 -3.042 -1.541
H -0.956 2.150 -1.158
N 0.637 4.162 1.036
H 0.035 -0.937 1.573
H 2.781 -1.927 2.170
H -0.476 1.661 1.888
C -1.267 1.209 1.284
H 1.908 1.804 -0.532
H -1.863 3.129 0.901
H -2.216 -0.980 0.190
H 2.166 -3.182 0.052
N -2.256 2.198 0.859
N 1.022 2.283 -0.558
H -1.853 -2.047 -1.989
H -0.564 -2.878 -0.061
C 0.851 3.274 0.314
C -1.677 -0.424 -0.584
H 3.202 -0.665 -0.666
H -0.591 -0.914 -2.400
C 1.055 -1.521 -0.174
O 2.933 -1.844 1.227
C -0.131 1.472 -0.943
H -1.756 0.463 1.913
H 1.283 0.200 1.104
H -2.410 0.213 -1.080
H 0.143 0.980 -1.870
C -0.625 0.457 0.100
C 0.475 -0.420 0.712
C -1.067 -1.425 -1.561

Frequencies (harmonic, cm-1): 42, 78, 97, 114, 124, 159, 174, 183, 191, 231, 248, 276, 291, 300, 316, 323, 344, 364, 390, 403, 412, 449, 491, 511, 529, 551, 602, 631, 651, 759, 833, 852, 853, 863, 876, 900, 922, 927, 944, 978, 1006, 1023, 1041, 1069, 1093, 1123, 1136, 1152, 1175, 1189, 1210, 1231, 1249, 1272, 1295, 1311, 1342, 1353, 1360, 1371, 1378, 1391, 1395, 1405, 1418, 1469, 1483, 1489, 1495, 1498, 1503, 1507, 1510, 1674, 2276, 2695, 3009, 3014, 3019, 3029, 3043, 3069, 3079, 3081, 3084, 3086, 3091, 3154, 3469, 3518, 3595, 3608, 3836
Zero-point energy: 7.659 eV
Entropy at 298.15 K (vibrations below 60 cm^-1 counted as 60): 524.5 J/(mol K)
Rotational constants (GHz): 0.769, 0.403, 0.344

N#CNC[C@@H]1CC[C@@H]2CCCC[C@@]2(Sc2cccnc2)C1, C17H23N3S:

44
C17H23N3S
H -0.420 1.107 2.190
H -0.918 -0.191 -3.072
N -4.278 0.733 -1.377
C 2.251 -1.086 -0.802
H -2.591 1.269 -4.240
H 2.645 3.229 -2.300
H -2.306 0.001 3.313
C 0.270 -2.114 2.385
H 2.734 0.656 0.333
H 1.594 -1.354 -1.631
C 1.878 -1.905 0.442
H 1.422 -2.848 0.135
C 0.925 -1.163 1.387
C -1.852 0.081 -2.600
C -1.032 0.392 1.629
H 0.638 1.711 0.351
H 2.776 -2.162 1.006
H 2.032 0.972 -2.599
H -4.711 1.814 -3.070
C 2.622 1.206 -1.712
S -1.038 -1.465 -0.462
C -0.094 -0.291 0.630
H 0.109 0.965 -1.131
H -0.033 -0.701 3.976
N 2.478 2.654 -1.490
H 1.054 -2.653 2.922
H -1.776 0.983 1.090
H -0.311 -2.863 1.841
C -1.690 -0.566 2.613
H -1.114 -2.083 4.041
C -3.968 1.187 -2.595
C 0.653 0.771 -0.204
H -3.653 -0.420 0.210
H -2.353 -1.248 2.077
C -3.381 -0.042 -0.768
N 3.425 3.556 0.643
H 3.664 0.942 -1.913
H 3.273 -1.315 -1.112
C 2.107 0.407 -0.530
H 1.514 -0.441 1.967
C -2.780 0.885 -3.247
C -0.637 -1.375 3.362
C 3.015 3.155 -0.368
C -2.145 -0.390 -1.322

Frequencies (harmonic, cm-1): 24, 30, 34, 59, 76, 88, 132, 144, 152, 181, 198, 226, 235, 255, 289, 306, 338, 346, 386, 397, 410, 418, 425, 436, 449, 468, 506, 518, 525, 537, 585, 625, 644, 713, 723, 745, 751, 806, 814, 854, 867, 881, 887, 902, 937, 940, 955, 968, 976, 979, 1006, 1015, 1038, 1049, 1054, 1062, 1094, 1102, 1120, 1125, 1136, 1137, 1146, 1159, 1167, 1169, 1178, 1189, 1214, 1234, 1252, 1256, 1278, 1294, 1300, 1317, 1322, 1334, 1349, 1350, 1364, 1370, 1376, 1381, 1389, 1392, 1399, 1401, 1417, 1434, 1478, 1481, 1485, 1488, 1489, 1493, 1496, 1503, 1507, 1514, 1606, 1614, 2283, 2986, 3010, 3018, 3019, 3020, 3026, 3032, 3039, 3040, 3041, 3067, 3068, 3071, 3079, 3079, 3084, 3088, 3090, 3176, 3178, 3187, 3208, 3600
Zero-point energy: 10.300 eV
Entropy at 298.15 K (vibrations below 60 cm^-1 counted as 60): 593.6 J/(mol K)
Rotational constants (GHz): 0.331, 0.243, 0.178